## Bond dissociation enthalpy by substituent (calculated, isolated molecules, 298.15 K, ±2 kJ/mol)

substituent: molecule | product | bond dissociation enthalpy (kJ/mol)
carbamoyl: NC(=O)C(N)C(=O)NCOc1ccccc1 | NC(=O)C(N)C(=O)N[CH]Oc1ccccc1 + [H] | 396
cyanomethyl: N#CCC(N)C(=O)NCOc1ccccc1 | N#CCC(N)C(=O)N[CH]Oc1ccccc1 + [H] | 396
methoxycarbonyl: COC(=O)C(N)C(=O)NCOc1ccccc1 | COC(=O)C(N)C(=O)N[CH]Oc1ccccc1 + [H] | 398
H: NCC(=O)NCOc1ccccc1 | NCC(=O)N[CH]Oc1ccccc1 + [H] | 400
cyclopropyl: NC(C(=O)NCOc1ccccc1)C1CC1 | NC(C(=O)N[CH]Oc1ccccc1)C1CC1 + [H] | 400
trimethylsilyl: C[Si](C)(C)C(N)C(=O)NCOc1ccccc1 | C[Si](C)(C)C(N)C(=O)N[CH]Oc1ccccc1 + [H] | 403
2-hydroxyethyl: NC(CCO)C(=O)NCOc1ccccc1 | NC(CCO)C(=O)N[CH]Oc1ccccc1 + [H] | 404
2-thienyl: NC(C(=O)NCOc1ccccc1)c1cccs1 | NC(C(=O)N[CH]Oc1ccccc1)c1cccs1 + [H] | 408

amino: NC1C=C1c1cccs1 | NC1[C]=C1c1cccs1 + [H] | 435
4-pyridyl: C1=C(c2cccs2)C1c1ccncc1 | [C]1=C(c2cccs2)C1c1ccncc1 + [H] | 453
tert-butyl: CC(C)(C)C1C=C1c1cccs1 | CC(C)(C)C1[C]=C1c1cccs1 + [H] | 455
H: C1=C(c2cccs2)C1 | [C]1=C(c2cccs2)C1 + [H] | 461
formyl: O=CC1C=C1c1cccs1 | O=CC1[C]=C1c1cccs1 + [H] | 464
methylsulfonyl: CS(=O)(=O)C1C=C1c1cccs1 | CS(=O)(=O)C1[C]=C1c1cccs1 + [H] | 470

dimethylamino: CN(C)c1cccc(C(=O)NCCN)c1 | CN(C)c1cccc(C(=O)[N]CCN)c1 + [H] | 442
ethynyl: C#Cc1cccc(C(=O)NCCN)c1 | C#Cc1cccc(C(=O)[N]CCN)c1 + [H] | 447
cyclopropyl: NCCNC(=O)c1cccc(C2CC2)c1 | NCC[N]C(=O)c1cccc(C2CC2)c1 + [H] | 448
hydroxymethyl: NCCNC(=O)c1cccc(CO)c1 | NCC[N]C(=O)c1cccc(CO)c1 + [H] | 450
methylsulfonyl: CS(=O)(=O)c1cccc(C(=O)NCCN)c1 | CS(=O)(=O)c1cccc(C(=O)[N]CCN)c1 + [H] | 450
nitro: NCCNC(=O)c1cccc([N+](=O)[O-])c1 | NCC[N]C(=O)c1cccc([N+](=O)[O-])c1 + [H] | 450
chloro: NCCNC(=O)c1cccc(Cl)c1 | NCC[N]C(=O)c1cccc(Cl)c1 + [H] | 451
carbamoyl: NCCNC(=O)c1cccc(C(N)=O)c1 | NCC[N]C(=O)c1cccc(C(N)=O)c1 + [H] | 451